Heats of reaction, computed (gas phase, 298.15 K, ±0.6 kcal/mol)

reaction,ΔH (kcal/mol),Gibbs energy of reaction (kcal/mol)
COC(=O)C1CC(C)CO1 + O (water) → CC1COC(C(=O)O)C1 + CO (methanol),3.3,2.6
CC(=O)C(N)C(=O)NC[N+](=O)[O-] + [H][H] (hydrogen) → CC(O)C(N)C(=O)NC[N+](=O)[O-],-13.3,-4.4
O=C1CCC(Cl)CC1CO → O=CC1CC(Cl)CCC1=O + [H][H] (hydrogen),20.9,11.5
CCNC(=O)CC(C)C + O (water) → CC(C)CC(=O)O + CCN (ethylamine),6.5,5.3
N#CCC=Cc1cccc(Br)c1 + O[N+](=O)[O-] (nitric acid) → N#CCC=Cc1cccc(Br)c1[N+](=O)[O-] + O (water),-21.8,-20.1
C#CCNCN(C)C + C (methane) → C#CC (propyne) + CNCN(C)C,3.1,1.7
N#Cc1cc([N+](=O)[O-])no1 + 3 [H][H] (hydrogen) → N#Cc1cc(N)no1 + 2 O (water),-123.4,-119.9
CNC12CCNCCC1CC2 + [H][H] (hydrogen) → CCC1CCNCCC1NC,-27.6,-20.0
FC(F)(F)OCCCCl + C (methane) → CCCCl + COC(F)(F)F,5.4,2.7
FC(F)(F)c1ccc(C2OCOO2)cc1 + ClCl (chlorine) → FC(F)(F)c1ccc(C2OOC(Cl)O2)cc1 + Cl (hydrogen chloride),-33.2,-32.2
C=C(C)CN(C)C=CP(C)C + O (water) → CN(C=CP(C)C)CC(C)(C)O,-12.7,-1.4